Geometry and vibrations, calculated (gas phase, Å, at the energy minimum):

CSC/N=C\c1cccs1, C7H9NS2

19
CSC/N=C\c1cccs1
C -1.4375 1.8530 -1.2960
C -1.3645 2.8870 0.7632
S -0.6900 1.3555 1.0925
C 0.0703 -1.6842 0.7951
C -1.7197 3.0202 -0.5518
H -1.6309 1.7415 -2.3527
C -0.8797 0.8417 -0.5428
H 2.5533 -2.3199 -0.5321
H 2.4812 -3.3480 0.9215
C 2.7084 -2.3538 0.5423
H -2.1563 3.9156 -0.9641
N -0.0987 -1.5453 -0.6354
H -0.0179 -2.7405 1.0413
C -0.5071 -0.4422 -1.1330
H -1.4591 3.6127 1.5534
H 3.7438 -2.1121 0.7684
H -0.6153 -0.4316 -2.2167
H -0.6703 -1.1346 1.3819
S 1.6899 -1.1150 1.3650

Harmonic vibrations (cm^-1): 37, 56, 71, 136, 160, 178, 216, 325, 345, 452, 482, 551, 591, 664, 715, 722, 724, 761, 776, 845, 879, 917, 922, 954, 978, 984, 1037, 1074, 1098, 1219, 1243, 1259, 1291, 1356, 1367, 1432, 1460, 1473, 1494, 1502, 1547, 1671, 3032, 3049, 3098, 3100, 3140, 3155, 3209, 3230, 3252
Zero-point energy: 3.981 eV
Entropy at 298.15 K (vibrations below 60 cm^-1 counted as 60): 429.7 J/(mol K)
Rotational constants (GHz): 2.327, 0.582, 0.505

C[Si](C)(C)/C=N/CC(F)(F)F, C6H12F3NSi

23
C[Si](C)(C)/C=N/CC(F)(F)F
H 1.6382 0.3353 1.9212
C 1.9041 -0.5447 -1.9914
F -4.2319 2.0921 1.0503
C 1.2944 -2.4797 0.2986
C 2.0436 0.4487 0.9156
Si 1.2003 -0.7050 -0.2701
H 0.7665 -3.1442 -0.3869
C -2.4050 1.2533 -0.1398
F -2.3135 2.9756 1.4780
H 0.8570 -2.6022 1.2899
H 1.8248 0.4824 -2.3486
H 2.3315 -2.8142 0.3490
H 1.8905 1.4839 0.6125
N -0.9957 0.9471 -0.0252
H 2.9591 -0.8233 -2.0012
H 3.1160 0.2530 0.9551
C -2.9203 1.8353 1.1547
H -2.5486 2.0158 -0.9051
H -3.0204 0.3795 -0.3791
H 1.3835 -1.1904 -2.6995
H -1.3863 -0.9549 -0.6990
F -2.7602 0.9882 2.1758
C -0.6276 -0.2316 -0.3546

Harmonic vibrations (cm^-1): 6, 48, 54, 72, 122, 137, 157, 168, 182, 191, 202, 217, 297, 302, 325, 384, 464, 543, 564, 626, 660, 680, 705, 710, 740, 759, 795, 853, 868, 871, 890, 939, 998, 1058, 1176, 1188, 1289, 1291, 1298, 1301, 1317, 1354, 1426, 1455, 1458, 1460, 1467, 1471, 1477, 1477, 1657, 2926, 3014, 3029, 3029, 3035, 3106, 3110, 3112, 3115, 3117, 3118, 3128
Zero-point energy: 4.773 eV
Entropy at 298.15 K (vibrations below 60 cm^-1 counted as 60): 505.0 J/(mol K)
Rotational constants (GHz): 1.948, 0.372, 0.372

C[Si](C)(C)/C=N/CC(N)=O, C6H14N2OSi

24
C[Si](C)(C)/C=N/CC(N)=O
H 0.0856 2.4446 -2.1308
H -2.7477 1.0372 -2.4827
C 0.2359 1.8376 -1.2370
N 0.1404 -0.1595 1.2500
H 2.0149 0.8254 1.8886
C 0.2923 -0.9352 2.4682
H 1.0011 -1.0111 -2.6600
Si -0.6981 0.2342 -1.3537
C -0.4356 -0.7172 0.2544
H -0.5788 -1.7841 -2.7932
H -0.4177 -0.5553 3.2063
H -0.7890 -1.7567 0.3565
C 1.6701 -0.7829 3.0941
H 3.3054 0.4230 3.0047
C -0.0682 -0.8208 -2.7583
O 2.0479 -1.5390 3.9679
H -0.0942 2.4122 -0.3719
H -3.0875 -0.4108 -1.5380
H 1.3054 1.6551 -1.1285
H 0.1001 -2.0026 2.3288
C -2.5316 0.5277 -1.5423
H -2.9121 1.1471 -0.7297
N 2.3940 0.2551 2.6226
H -0.2326 -0.3242 -3.7158

Harmonic vibrations (cm^-1): 20, 44, 63, 86, 122, 144, 159, 166, 184, 193, 203, 231, 293, 310, 337, 364, 522, 534, 569, 628, 680, 692, 706, 706, 733, 756, 790, 860, 870, 879, 893, 939, 1018, 1056, 1116, 1233, 1289, 1290, 1297, 1323, 1360, 1394, 1455, 1459, 1460, 1461, 1467, 1471, 1477, 1602, 1654, 1772, 2935, 3024, 3028, 3029, 3033, 3081, 3111, 3112, 3114, 3116, 3117, 3124, 3590, 3739
Zero-point energy: 5.361 eV
Entropy at 298.15 K (vibrations below 60 cm^-1 counted as 60): 497.3 J/(mol K)
Rotational constants (GHz): 2.313, 0.456, 0.439

C[Si](C)(C)/C=N\CC(N)=O, C6H14N2OSi

24
C[Si](C)(C)/C=N\CC(N)=O
H -2.1199 0.1943 -1.4300
H -2.3276 -2.8050 -0.7655
H 1.1824 -1.7541 -1.0721
C 0.7648 2.0952 -0.7944
Si 1.2635 0.5369 0.1039
N -3.0878 -2.3658 -0.2773
H 1.3605 1.4175 2.3976
O -3.8294 -0.4374 0.6643
H 3.6575 1.0977 0.3794
H -3.8630 -2.8929 0.0780
H 1.0414 -0.3153 2.4182
C 3.1019 0.2681 -0.0597
H 3.3979 0.1860 -1.1064
N -0.7449 -1.2836 -0.9595
H -1.4589 0.3833 0.1953
H -0.2984 2.3100 -0.6903
C -3.0005 -1.0529 0.0210
H 3.4130 -0.6461 0.4479
C -1.7766 -0.3505 -0.5471
H -0.2616 0.8176 2.0646
H 1.3173 2.9474 -0.3947
C 0.7986 0.6185 1.9102
H 0.9910 2.0222 -1.8588
C 0.4787 -0.9912 -0.7245

Harmonic vibrations (cm^-1): 21, 43, 64, 114, 135, 142, 148, 167, 180, 201, 214, 230, 264, 325, 417, 481, 493, 541, 586, 626, 683, 686, 699, 705, 711, 760, 786, 848, 871, 879, 884, 922, 1003, 1038, 1116, 1239, 1292, 1294, 1302, 1341, 1374, 1394, 1451, 1460, 1461, 1463, 1470, 1472, 1478, 1601, 1649, 1772, 3027, 3029, 3030, 3030, 3039, 3092, 3109, 3110, 3112, 3114, 3122, 3123, 3585, 3735
Zero-point energy: 5.378 eV
Entropy at 298.15 K (vibrations below 60 cm^-1 counted as 60): 490.9 J/(mol K)
Rotational constants (GHz): 2.097, 0.542, 0.511

C[Si](C)(C)/C=N\CC1CCC1, C9H19NSi

30
C[Si](C)(C)/C=N\CC1CCC1
H 0.2553 -2.6066 -0.1461
H 1.3104 1.5432 0.5802
C -2.6545 0.6443 -2.1086
H -2.6243 -0.4382 -2.2164
C 0.0221 -1.6026 0.2258
H 2.3904 0.5633 -0.4065
H -1.9797 2.3655 -3.2836
C -0.5947 1.2557 -2.0032
C -1.5135 0.1767 0.2344
H 0.2467 -1.4292 3.4902
Si 1.3492 -0.8325 1.3549
C 0.6888 -0.5224 3.0758
H -0.0201 0.3339 -2.0925
H 1.5014 -0.2154 3.7369
H 0.0870 2.0972 -1.8921
C 2.0427 0.7370 0.6129
C -1.6855 1.3341 -3.0941
C 2.7004 -2.1185 1.4388
H 3.1040 -2.3305 0.4475
H -0.0712 0.2583 3.0944
H 2.3267 -3.0560 1.8534
H -0.8026 0.6425 0.9276
H -1.4897 0.8399 -4.0426
H -3.6886 0.9819 -2.0827
C -1.7238 1.0910 -0.9596
H 2.8950 1.0799 1.2026
H -2.4635 0.0649 0.7636
H -2.0319 2.0727 -0.5932
N -1.1010 -1.1498 -0.1865
H 3.5242 -1.7801 2.0686

Harmonic vibrations (cm^-1): 32, 49, 77, 104, 129, 142, 146, 152, 169, 188, 206, 216, 244, 257, 323, 403, 491, 560, 616, 657, 681, 684, 704, 708, 754, 770, 779, 790, 856, 868, 881, 890, 909, 912, 939, 944, 977, 994, 1112, 1125, 1154, 1202, 1249, 1253, 1261, 1269, 1276, 1290, 1290, 1298, 1314, 1358, 1373, 1395, 1456, 1459, 1461, 1467, 1471, 1477, 1483, 1491, 1492, 1519, 1645, 2993, 3013, 3026, 3028, 3028, 3048, 3053, 3059, 3064, 3071, 3107, 3108, 3109, 3111, 3112, 3120, 3121, 3122, 3136
Zero-point energy: 7.146 eV
Entropy at 298.15 K (vibrations below 60 cm^-1 counted as 60): 503.7 J/(mol K)
Rotational constants (GHz): 1.853, 0.471, 0.451